Acidities (calculated, gas phase, 298.15 K, ±2 kJ/mol):

**CC(C)(C)C1CC(C=O)CO1**

ion formed,atom,deprotonation enthalpy (kJ/mol)
CC(C)(C)C1C[C-](C=O)CO1,C,1499

**CS(=O)(=O)CNC(=O)C(CF)[N+](=O)[O-]**

ion formed,atom,deprotonation enthalpy (kJ/mol)
CS(=O)(=O)CNC(=O)[C-](CF)[N+](=O)[O-],C,1315
CS(=O)(=O)C[N-]C(=O)C(CF)[N+](=O)[O-],N,1358
[CH2-]S(=O)(=O)CNC(=O)C(CF)[N+](=O)[O-],C,1461
CS(=O)(=O)[CH-]NC(=O)C(CF)[N+](=O)[O-],C,1465

**CNc1cccc(OC(C)=O)c1**

ion formed,atom,deprotonation enthalpy (kJ/mol)
C[N-]c1cccc(OC(C)=O)c1,N,1497
[CH2-]C(=O)Oc1cccc(NC)c1,C,1520